**Bond strengths, calculated (gas phase, 298.15 K, some bonds left out, machine-learned potential, ±0.5 kcal/mol)**

**CC(=O)CCC(=O)P(C)C**

bond	radicals formed	bond dissociation enthalpy (kcal/mol)
C-P	CC(=O)CC[C]=O + C[P]C	65.9
C-P	C[P]C(=O)CCC(C)=O + [CH3] (methyl radical)	73.7
C-C	[CH2]CC(C)=O + CP(C)[C]=O	79.3
C-C	[CH2]C(C)=O + [CH2]C(=O)P(C)C	80.8
C-C	[CH3] (methyl radical) + CP(C)C(=O)CC[C]=O	86.1
C-C	C[C]=O (acetyl radical) + [CH2]CC(=O)P(C)C	86.4
C-H	CC(=O)C[CH]C(=O)P(C)C + [H] (hydrogen atom)	93.9
C-H	CC(=O)[CH]CC(=O)P(C)C + [H] (hydrogen atom)	94.3
C-H	[CH2]P(C)C(=O)CCC(C)=O + [H] (hydrogen atom)	97.6
C-H	[CH2]C(=O)CCC(=O)P(C)C + [H] (hydrogen atom)	97.8

**O=[N+]([O-])[SiH2]OCC(F)F**

bond	radicals formed	bond dissociation enthalpy (kcal/mol)
N-Si	O=[N+][O-] + FC(F)CO[SiH2]	70.8
C-C	[CH2]O[SiH2][N+](=O)[O-] + F[CH]F	93.0
Si-H	O=[N+]([O-])[SiH]OCC(F)F + [H] (hydrogen atom)	94.3
C-H	O=[N+]([O-])[SiH2]O[CH]C(F)F + [H] (hydrogen atom)	98.5
C-O	[O][SiH2][N+](=O)[O-] + [CH2]C(F)F	100.1
C-H	O=[N+]([O-])[SiH2]OC[C](F)F + [H] (hydrogen atom)	102.6
O-Si	O=[N+]([O-])[SiH2] + [O]CC(F)F	119.8
C-F	O=[N+]([O-])[SiH2]OC[CH]F + [F] (fluorine atom)	120.4

**c1ccc(CC2CCN2)cc1**

bond	radicals formed	bond dissociation enthalpy (kcal/mol)
C-C	[CH2]c1ccccc1 (benzyl radical) + [CH]1CCN1	76.2
C-H	[CH](c1ccccc1)C1CCN1 + [H] (hydrogen atom)	90.2
C-H	c1ccc(C[C]2CCN2)cc1 + [H] (hydrogen atom)	93.6
C-H	[CH]1CC(Cc2ccccc2)N1 + [H] (hydrogen atom)	94.5
N-H	c1ccc(CC2CC[N]2)cc1 + [H] (hydrogen atom)	94.8
C-H	[CH]1CNC1Cc1ccccc1 + [H] (hydrogen atom)	101.8
C-C	[c]1ccccc1 (phenyl radical) + [CH2]C1CCN1	103.2
C-H	[c]1ccccc1CC1CCN1 + [H] (hydrogen atom)	112.3
C-H	[c]1cccc(CC2CCN2)c1 + [H] (hydrogen atom)	112.3
C-H	[c]1ccc(CC2CCN2)cc1 + [H] (hydrogen atom)	112.8

**OB(O)C1CCC(c2ccco2)C1**

bond	radicals formed	bond dissociation enthalpy (kcal/mol)
C-H	OB(O)C1CC[C](c2ccco2)C1 + [H] (hydrogen atom)	83.0
C-H	OB(O)[C]1CCC(c2ccco2)C1 + [H] (hydrogen atom)	89.8
C-H	OB(O)C1[CH]C(c2ccco2)CC1 + [H] (hydrogen atom)	95.4
C-H	OB(O)C1[CH]CC(c2ccco2)C1 + [H] (hydrogen atom)	97.4
C-H	OB(O)C1C[CH]C(c2ccco2)C1 + [H] (hydrogen atom)	98.8
C-B	O[B]O + [CH]1CCC(c2ccco2)C1	99.6
C-C	OB(O)C1C[CH]CC1 + [c]1ccco1	110.9
O-H	[O]B(O)C1CCC(c2ccco2)C1 + [H] (hydrogen atom)	114.9
C-H	OB(O)C1CCC(c2c[c]co2)C1 + [H] (hydrogen atom)	119.9
C-H	OB(O)C1CCC(c2[c]cco2)C1 + [H] (hydrogen atom)	120.2
C-H	OB(O)C1CCC(c2cc[c]o2)C1 + [H] (hydrogen atom)	120.2
B-O	[OH] (hydroxyl radical) + O[B]C1CCC(c2ccco2)C1	150.5

**CC(C)CSCC(C)(C)C**

bond	radicals formed	bond dissociation enthalpy (kcal/mol)
C-S	[CH2]C(C)C + CC(C)(C)C[S]	72.9
C-S	CC(C)C[S] + [CH2]C(C)(C)C	73.6
C-C	[CH2]SCC(C)C + C[C](C)C (tert-butyl radical)	78.8
C-C	C[CH]C (isopropyl radical) + [CH2]SCC(C)(C)C	80.4
C-C	C[C](C)CSCC(C)C + [CH3] (methyl radical)	85.2
C-C	[CH3] (methyl radical) + C[CH]CSCC(C)(C)C	87.2
C-H	CC(C)CS[CH]C(C)(C)C + [H] (hydrogen atom)	92.6
C-H	CC(C)[CH]SCC(C)(C)C + [H] (hydrogen atom)	92.7
C-H	C[C](C)CSCC(C)(C)C + [H] (hydrogen atom)	95.7
C-H	[CH2]C(C)CSCC(C)(C)C + [H] (hydrogen atom)	101.8
C-H	[CH2]C(C)(C)CSCC(C)C + [H] (hydrogen atom)	102.5

**CC(=O)NCCN=O**

bond	radicals formed	bond dissociation enthalpy (kcal/mol)
C-N	[CH2]CNC(C)=O + [N]=O	41.7
C-C	[CH2]NC(C)=O + [CH2]N=O	55.0
C-H	CC(=O)NC[CH]N=O + [H] (hydrogen atom)	70.5
C-C	[CH3] (methyl radical) + O=[C]NCCN=O	89.1
C-N	CC([NH])=O + [CH2]CN=O	95.5
C-N	C[C]=O (acetyl radical) + [NH]CCN=O	98.0
C-H	[CH2]C(=O)NCCN=O + [H] (hydrogen atom)	99.4
N-H	CC(=O)[N]CCN=O + [H] (hydrogen atom)	107.8

**O=CC1CC(C2CC2)CCC1C1CC1**

bond	radicals formed	bond dissociation enthalpy (kcal/mol)
C-C	[CH]=O (formyl radical) + [CH]1CC(C2CC2)CCC1C1CC1	82.3
C-H	O=C[C]1CC(C2CC2)CCC1C1CC1 + [H] (hydrogen atom)	86.5
C-H	O=[C]C1CC(C2CC2)CCC1C1CC1 + [H] (hydrogen atom)	89.1
C-H	O=CC1C[C](C2CC2)CCC1C1CC1 + [H] (hydrogen atom)	95.9
C-H	O=CC1CC(C2CC2)CC[C]1C1CC1 + [H] (hydrogen atom)	97.0
C-C	O=CC1[CH]CCC(C2CC2)C1 + [CH]1CC1	98.0
C-C	O=CC1C[CH]CCC1C1CC1 + [CH]1CC1	98.1
C-H	O=CC1[CH]C(C2CC2)CCC1C1CC1 + [H] (hydrogen atom)	99.5
C-H	O=CC1CC(C2CC2)[CH]CC1C1CC1 + [H] (hydrogen atom)	99.5
C-H	O=CC1CC(C2CC2)C[CH]C1C1CC1 + [H] (hydrogen atom)	99.7
C-H	O=CC1CC(C2CC2)CCC1[C]1CC1 + [H] (hydrogen atom)	106.0
C-H	O=CC1CC([C]2CC2)CCC1C1CC1 + [H] (hydrogen atom)	107.0
C-H	O=CC1CC(C2[CH]C2)CCC1C1CC1 + [H] (hydrogen atom)	108.8
C-H	O=CC1CC(C2CC2)CCC1C1[CH]C1 + [H] (hydrogen atom)	108.9

**COCC(=O)Cc1ccccc1**

bond	radicals formed	bond dissociation enthalpy (kcal/mol)
C-C	COC[C]=O + [CH2]c1ccccc1 (benzyl radical)	71.9
C-O	C[O] (methoxy radical) + [CH2]C(=O)Cc1ccccc1	78.7
C-C	[CH2]OC + O=[C]Cc1ccccc1	79.8
C-O	[CH3] (methyl radical) + [O]CC(=O)Cc1ccccc1	82.7
C-H	COCC(=O)[CH]c1ccccc1 + [H] (hydrogen atom)	83.7
C-H	CO[CH]C(=O)Cc1ccccc1 + [H] (hydrogen atom)	84.3
C-C	[CH2]C(=O)COC + [c]1ccccc1 (phenyl radical)	96.3
C-H	[CH2]OCC(=O)Cc1ccccc1 + [H] (hydrogen atom)	96.7
C-H	COCC(=O)Cc1c[c]ccc1 + [H] (hydrogen atom)	112.5
C-H	COCC(=O)Cc1cc[c]cc1 + [H] (hydrogen atom)	112.9
C-H	COCC(=O)Cc1[c]cccc1 + [H] (hydrogen atom)	113.2